# Geometry (computed, gas phase, Å, at the energy minimum)

31
C9H18N2O2
H 3.01 -2.63 -0.06
C -2.39 1.07 -0.28
C -0.18 1.06 -1.60
H -0.40 2.12 -1.75
H 1.47 -1.09 -1.19
C -1.47 0.31 -1.25
H -2.76 1.96 -0.78
C 0.92 0.88 -0.56
H -2.04 -1.63 -0.45
H 0.68 1.39 0.37
H 0.82 -2.81 0.96
C 2.23 -0.82 0.79
H 0.18 0.68 -2.56
C -1.79 1.46 1.06
H 3.11 -0.22 0.52
H -2.06 0.23 -2.17
H -1.25 3.09 2.14
H 1.85 1.33 -0.93
H -1.92 3.47 0.59
C 2.66 -2.27 0.92
H -3.26 0.44 -0.05
C 1.15 -0.60 -0.26
H -0.83 -1.68 -1.73
N -1.60 2.79 1.25
O 1.63 -3.11 1.40
N -0.08 -1.27 0.16
O -1.49 0.64 1.91
H -0.40 -0.85 1.02
H 1.87 -0.45 1.76
C -1.14 -1.13 -0.83
H 3.49 -2.36 1.62
SMILES: NC(=O)C[C@H]1CC[C@@H](CCO)NC1